Conformers (calculated, gas phase, atoms numbered as in the SMILES, hydrogens last, ±0.004 eV)

**CN(C)C(=O)c1nsc([C@@H](/C=N\O)OC(F)(F)F)n1**

conformer,shape,energy above the lowest (eV)
1,C1-N2-C4-O5 -5°; N2-C4-C6-N7 116°; S8-C9-C10-C11 99°; C9-C10-C11-N12 -85°; C11-N12-O13-H28 -179°,0.000
2,C1-N2-C4-O5 177°; N2-C4-C6-N7 112°; S8-C9-C10-C11 102°; C9-C10-C11-N12 -85°; C11-N12-O13-H28 -179°,0.001
3,C1-N2-C4-O5 176°; N2-C4-C6-N7 -59°; S8-C9-C10-C11 -103°; C9-C10-C11-N12 -101°; C11-N12-O13-H28 180°,0.001
4,C1-N2-C4-O5 4°; N2-C4-C6-N7 67°; S8-C9-C10-C11 87°; C9-C10-C11-N12 -84°; C11-N12-O13-H28 -179°,0.007
5,C1-N2-C4-O5 179°; N2-C4-C6-N7 112°; S8-C9-C10-C11 137°; C9-C10-C11-N12 -79°; C11-N12-O13-H28 -180°,0.023

**CN(C)C(=O)n1cnnn1**

conformer,shape,energy above the lowest (eV)
1,C1-N2-C4-O5 8°; N2-C4-N6-C7 -160°,0.000
2,C1-N2-C4-O5 3°; N2-C4-N6-C7 52°,0.203

**CN(C)[C@@H](Br)Oc1ncc(S(C)(=O)=O)s1**

conformer,shape,energy above the lowest (eV)
1,C1-N2-C4-Br5 69°; N2-C4-O6-C7 161°; C4-O6-C7-N8 -17°; C9-C10-S11-C12 97°,0.000
2,C1-N2-C4-Br5 69°; N2-C4-O6-C7 163°; C4-O6-C7-N8 -20°; C9-C10-S11-C12 98°,0.000
3,C1-N2-C4-Br5 74°; N2-C4-O6-C7 89°; C4-O6-C7-N8 7°; C9-C10-S11-C12 100°,0.071
4,C1-N2-C4-Br5 74°; N2-C4-O6-C7 88°; C4-O6-C7-N8 4°; C9-C10-S11-C12 -101°,0.080

**CN(C)[C@@H](Br)c1ccccc1Br**

conformer,shape,energy above the lowest (eV)
1,C1-N2-C4-Br5 67°; N2-C4-C6-C7 -95°,0.000
2,C1-N2-C4-Br5 -75°; N2-C4-C6-C7 96°,0.250
3,C1-N2-C4-Br5 158°; N2-C4-C6-C7 -75°,0.303

**CN(C)[C@@H](C#C[C@@]1(O)CCCO[C@@H]1CF)[C@@H](O)C(F)F**

conformer,shape,energy above the lowest (eV)
1,C1-N2-C4-C5 72°; C6-C7-O8-H28 32°; O12-C13-C14-F15 163°; N2-C4-C16-O17 41°; C4-C16-O17-H39 -24°; C6 on C7 equatorial; O8 on C7 axial; C14 on C13 equatorial; hydrogen bond O17-H···N2 1.97 Å,0.000
2,C1-N2-C4-C5 -53°; C6-C7-O8-H28 46°; O12-C13-C14-F15 58°; N2-C4-C16-O17 45°; C4-C16-O17-H39 -26°; C6 on C7 axial; O8 on C7 equatorial; C14 on C13 axial; hydrogen bond O17-H···N2 2.03 Å,0.051
3,C1-N2-C4-C5 -52°; C6-C7-O8-H28 163°; O12-C13-C14-F15 -84°; N2-C4-C16-O17 44°; C4-C16-O17-H39 -25°; C6 on C7 axial; O8 on C7 equatorial; C14 on C13 axial; hydrogen bond O17-H···N2 2.02 Å,0.058
4,C1-N2-C4-C5 159°; C6-C7-O8-H28 -35°; O12-C13-C14-F15 163°; N2-C4-C16-O17 167°; C4-C16-O17-H39 70°; C6 on C7 equatorial; O8 on C7 axial; C14 on C13 equatorial,0.143
5,C1-N2-C4-C5 73°; C6-C7-O8-H28 54°; O12-C13-C14-F15 67°; N2-C4-C16-O17 45°; C4-C16-O17-H39 -26°; hydrogen bond O17-H···N2 2.06 Å,0.231

**CN(C)[C@@H](C#C[C@@]1(O)CCCO[C@H]1CF)[C@@H](O)C(F)F**

conformer,shape,energy above the lowest (eV)
1,C1-N2-C4-C5 -52°; C6-C7-O8-H28 46°; O12-C13-C14-F15 62°; N2-C4-C16-O17 45°; C4-C16-O17-H39 -25°; C6 on C7 axial; O8 on C7 equatorial; C14 on C13 equatorial; hydrogen bond O17-H···N2 2.04 Å,0.000
2,C1-N2-C4-C5 158°; C6-C7-O8-H28 -67°; O12-C13-C14-F15 174°; N2-C4-C16-O17 53°; C4-C16-O17-H39 77°; C6 on C7 axial; O8 on C7 equatorial; C14 on C13 equatorial,0.110
3,C1-N2-C4-C5 -40°; C6-C7-O8-H28 -67°; O12-C13-C14-F15 178°; N2-C4-C16-O17 162°; C4-C16-O17-H39 175°; C6 on C7 axial; O8 on C7 equatorial; C14 on C13 equatorial,0.125
4,C1-N2-C4-C5 74°; C6-C7-O8-H28 -37°; O12-C13-C14-F15 -156°; N2-C4-C16-O17 46°; C4-C16-O17-H39 -28°; hydrogen bond O17-H···N2 2.04 Å,0.176
5,C1-N2-C4-C5 52°; C6-C7-O8-H28 -160°; O12-C13-C14-F15 77°; N2-C4-C16-O17 -176°; C4-C16-O17-H39 57°; C6 on C7 equatorial; O8 on C7 axial; C14 on C13 axial,0.186